**Calculated reaction thermochemistry (isolated molecules, 298.15 K, ±0.019 to 0.04 eV)**

reaction,type,reaction enthalpy (eV)
COC(=O)c1ccccc1C#N + chlorine (ClCl) → COC(=O)c1cccc(Cl)c1C#N + hydrogen chloride (Cl),chlorination of the aromatic ring,-1.145
COC(=O)c1ccccc1C#N + nitric acid (O[N+](=O)[O-]) → COC(=O)c1ccc([N+](=O)[O-])cc1C#N + water (O),nitration of the aromatic ring with nitric acid,-1.165
COC(=O)c1ccccc1C#N + chlorine (ClCl) → N#Cc1ccccc1C(=O)OCCl + hydrogen chloride (Cl),chlorination of a saturated carbon,-1.193
COC(=O)c1ccccc1C#N + chlorine (ClCl) → COC(=O)c1c(Cl)cccc1C#N + hydrogen chloride (Cl),chlorination of the aromatic ring,-1.060
CC(=O)OCC(Cl)CCC=O + methanol (CO) → COC(O)CCC(Cl)COC(C)=O,addition of methanol to the carbonyl group,-0.512
CC(=O)OCC(Cl)CCC=O + hydrogen peroxide (OO) → CC(=O)OCC(Cl)CCC(=O)O + water (O),oxidation of the C(=O)-H group with hydrogen peroxide,-3.807
CC(=O)OCC(Cl)CCC=O + water (O) → acetic acid (CC(=O)O) + O=CCCC(Cl)CO,hydrolysis of the C(=O)-O bond,0.171
CC(=O)OCC(Cl)CCC=O + methane (C) → formaldehyde (C=O) + CCCC(Cl)COC(C)=O,exchange of groups with methane,0.536
CN(C)C1CCCC1Cc1ccccc1 + chlorine (ClCl) → CN(C)C1C(Cl)CCC1Cc1ccccc1 + hydrogen chloride (Cl),chlorination of a saturated carbon,-1.349
CN(C)C1CCCC1Cc1ccccc1 + chlorine (ClCl) → CN(C)C1CC(Cl)CC1Cc1ccccc1 + hydrogen chloride (Cl),chlorination of a saturated carbon,-1.365
CN(C)C1CCCC1Cc1ccccc1 + nitric acid (O[N+](=O)[O-]) → CN(C)C1CCCC1Cc1ccc([N+](=O)[O-])cc1 + water (O),nitration of the aromatic ring with nitric acid,-1.363
CN(C)C1CCCC1Cc1ccccc1 + chlorine (ClCl) → CN(C)C1CCCC1Cc1cccc(Cl)c1 + hydrogen chloride (Cl),chlorination of the aromatic ring,-1.290
OC1CCC1O + chlorine (ClCl) → OC1CC(Cl)C1O + hydrogen chloride (Cl),chlorination of a saturated carbon,-1.355
OC1CCC1O + chlorine (ClCl) → OC1CCC1(O)Cl + hydrogen chloride (Cl),chlorination of a saturated carbon,-1.580
OC1CCC1O → OC1C=CC1 + water (O),loss of water,0.711
OC1CCC1O + hydrogen ([H][H]) → OCCCCO,opening of the four-membered ring with hydrogen,-1.236
CC(=O)c1cccc(Br)n1 + hydrogen chloride (Cl) → CC(=O)c1cccc(Cl)n1 + hydrogen bromide (Br),exchange of bromine for chlorine,0.025
CC(=O)c1cccc(Br)n1 + chlorine (ClCl) → CC(=O)c1cc(Cl)cc(Br)n1 + hydrogen chloride (Cl),chlorination of the aromatic ring,-1.223
CC(=O)c1cccc(Br)n1 + hydroxylamine (NO) → CC(=NO)c1cccc(Br)n1 + water (O),oxime formation,-0.488
CC(=O)c1cccc(Br)n1 + hydrogen ([H][H]) → CC(O)c1cccc(Br)n1,hydrogenation of the C=O bond,-0.619
CC(=O)CC=Cc1cccc(S)c1 + hydrogen chloride (Cl) → CC(=O)CC(Cl)Cc1cccc(S)c1,addition of hydrogen chloride to the C=C bond,-0.650
CC(=O)CC=Cc1cccc(S)c1 + hydrogen chloride (Cl) → CC(=O)CCC(Cl)c1cccc(S)c1,addition of hydrogen chloride to the C=C bond,-0.609
CC(=O)CC=Cc1cccc(S)c1 + methanol (CO) → COC(C)(O)CC=Cc1cccc(S)c1,addition of methanol to the carbonyl group,-0.466
CC(=O)CC=Cc1cccc(S)c1 + hydroxylamine (NO) → CC(CC=Cc1cccc(S)c1)=NO + water (O),oxime formation,-0.485
C=CC=C(C(=O)C(F)F)c1ccc(N)cc1 + hydrogen cyanide (C#N) → C=CC=C(c1ccc(N)cc1)C(O)(C#N)C(F)F,addition of hydrogen cyanide to the carbonyl group,-0.486
C=CC=C(C(=O)C(F)F)c1ccc(N)cc1 + water (O) → Nc1ccc(C(=CCCO)C(=O)C(F)F)cc1,addition of water to the C=C bond,-0.131
C=CC=C(C(=O)C(F)F)c1ccc(N)cc1 + methane (C) → C=CC=C(C)c1ccc(N)cc1 + O=CC(F)F,exchange of groups with methane,0.457
C=CC=C(C(=O)C(F)F)c1ccc(N)cc1 + chlorine (ClCl) → C=CC=C(C(=O)C(F)F)c1ccc(N)cc1Cl + hydrogen chloride (Cl),chlorination of the aromatic ring,-1.274
COC(O)(CC1CCC1)C1CC1 → COC(=CC1CCC1)C1CC1 + water (O),loss of water,0.713
COC(O)(CC1CCC1)C1CC1 + hydrogen ([H][H]) → CCCC(O)(CC1CCC1)OC,opening of the three-membered ring with hydrogen,-1.461
COC(O)(CC1CCC1)C1CC1 + chlorine (ClCl) → COC(O)(CC1(Cl)CCC1)C1CC1 + hydrogen chloride (Cl),chlorination of a saturated carbon,-1.328
COC(O)(CC1CCC1)C1CC1 + hydrogen ([H][H]) → CCC(C)CC(O)(OC)C1CC1,opening of the four-membered ring with hydrogen,-1.405
N#CC1CCCC(O)N1 + methane (C) → hydrogen cyanide (C#N) + CC1CCCC(O)N1,exchange of groups with methane,0.258
N#CC1CCCC(O)N1 + chlorine (ClCl) → N#CC1(Cl)CCCC(O)N1 + hydrogen chloride (Cl),chlorination of a saturated carbon,-1.322
N#CC1CCCC(O)N1 → N#CC1CCCC(=O)N1 + hydrogen ([H][H]),loss of hydrogen from the alcohol,0.174
N#CC1CCCC(O)N1 → N#CC1CCC=CN1 + water (O),loss of water,0.451
COc1cccc(NC(=O)CC(F)(F)F)c1 + methane (C) → CC(F)(F)F + COc1cccc(NC(C)=O)c1,exchange of groups with methane,-0.082
COc1cccc(NC(=O)CC(F)(F)F)c1 + methane (C) → CCC(F)(F)F + COc1cccc(NC=O)c1,exchange of groups with methane,0.184
COc1cccc(NC(=O)CC(F)(F)F)c1 + nitric acid (O[N+](=O)[O-]) → COc1cc(NC(=O)CC(F)(F)F)cc([N+](=O)[O-])c1 + water (O),nitration of the aromatic ring with nitric acid,-1.296
COc1cccc(NC(=O)CC(F)(F)F)c1 + chlorine (ClCl) → COc1ccc(Cl)c(NC(=O)CC(F)(F)F)c1 + hydrogen chloride (Cl),chlorination of the aromatic ring,-1.289
NC(=O)CSCO + hydrogen peroxide (OO) → NC(=O)CS(=O)CO + water (O),oxidation of the sulfur atom with hydrogen peroxide,-2.229
NC(=O)CSCO + chlorine (ClCl) → NC(=O)C(Cl)SCO + hydrogen chloride (Cl),chlorination of a saturated carbon,-1.098
NC(=O)CSCO + methane (C) → CCSCO + formamide (NC=O),exchange of groups with methane,0.438
NC(=O)CSCO + water (O) → ammonia (N) + O=C(O)CSCO,hydrolysis of the C(=O)-N bond,0.160
c1ccc(C(c2cccs2)C2CCC2)cc1 + chlorine (ClCl) → Clc1ccc(C(c2cccs2)C2CCC2)cc1 + hydrogen chloride (Cl),chlorination of the aromatic ring,-1.282
c1ccc(C(c2cccs2)C2CCC2)cc1 + chlorine (ClCl) → Clc1csc(C(c2ccccc2)C2CCC2)c1 + hydrogen chloride (Cl),chlorination of the aromatic ring,-1.218
c1ccc(C(c2cccs2)C2CCC2)cc1 + chlorine (ClCl) → ClC1CCC1C(c1ccccc1)c1cccs1 + hydrogen chloride (Cl),chlorination of a saturated carbon,-1.386
c1ccc(C(c2cccs2)C2CCC2)cc1 + methane (C) → toluene (Cc1ccccc1) + c1csc(CC2CCC2)c1,exchange of groups with methane,0.187